## Reaction energies (computed, isolated molecules, 298.15 K, ±0.5 kcal/mol)

reaction	reaction enthalpy (kcal/mol)	ΔG (kcal/mol)	log10 K
NC(=O)NCCl + O -> NC(=O)NCO + Cl	0.5	1.3	-0.9
NC(=O)NCCl + ClCl -> NC(=O)NC(Cl)Cl + Cl	-25.7	-25.5	18.7
NC(=O)NCCl + O -> N + O=C(O)NCCl	-0.5	-0.7	0.5
NC(=O)NCCl + O -> NC(=O)O + NCCl	-0.1	-1.6	1.2